Calculated enthalpies of homolysis (isolated molecules, 298.15 K, ±2 kJ/mol):

**Nc1ccc(Cl)nc1**

| bond | radicals formed | enthalpy of homolysis (kJ/mol) |
| --- | --- | --- |
| C-H | Nc1c[c]c(Cl)nc1 + hydrogen atom, [H] | 477.3 |
| C-H | Nc1[c]cc(Cl)nc1 + hydrogen atom, [H] | 472.9 |
| C-H | Nc1[c]nc(Cl)cc1 + hydrogen atom, [H] | 449.9 |
| C-N | amino radical, [NH2] + Clc1cc[c]cn1 | 439.1 |
| C-Cl | Nc1cc[c]nc1 + chlorine atom, [Cl] | 391.6 |
| N-H | [NH]c1ccc(Cl)nc1 + hydrogen atom, [H] | 380.7 |

**COC(=O)c1ccc2nc(C(C)C)[nH]c2c1**

| bond | radicals formed | enthalpy of homolysis (kJ/mol) |
| --- | --- | --- |
| C-H | COC(=O)c1c[c]c2nc(C(C)C)[nH]c2c1 + hydrogen atom, [H] | 479.7 |
| C-H | COC(=O)c1[c]c2[nH]c(C(C)C)nc2cc1 + hydrogen atom, [H] | 478.9 |
| C-H | COC(=O)c1[c]cc2nc(C(C)C)[nH]c2c1 + hydrogen atom, [H] | 476.5 |
| C-C | CO[C]=O + CC(C)c1nc2cc[c]cc2[nH]1 | 457.1 |
| C-C | COC(=O)c1ccc2n[c][nH]c2c1 + isopropyl radical, C[CH]C | 451.4 |
| C-H | [CH2]C(C)c1nc2ccc(C(=O)OC)cc2[nH]1 + hydrogen atom, [H] | 425.2 |
| C-O | methoxy radical, C[O] + CC(C)c1nc2ccc([C]=O)cc2[nH]1 | 418.9 |
| N-H | COC(=O)c1ccc2c(c1)[N]C(C(C)C)=N2 + hydrogen atom, [H] | 416.0 |
| C-H | [CH2]OC(=O)c1ccc2nc(C(C)C)[nH]c2c1 + hydrogen atom, [H] | 414.3 |
| C-O | methyl radical, [CH3] + CC(C)c1nc2ccc(C([O])=O)cc2[nH]1 | 363.7 |
| C-H | COC(=O)c1ccc2nc([C](C)C)[nH]c2c1 + hydrogen atom, [H] | 355.6 |
| C-C | C[CH]c1nc2ccc(C(=O)OC)cc2[nH]1 + methyl radical, [CH3] | 320.0 |

**CC(C)(C)c1ncc(C(=O)O)cn1**

| bond | radicals formed | enthalpy of homolysis (kJ/mol) |
| --- | --- | --- |
| O-H | CC(C)(C)c1ncc(C([O])=O)cn1 + hydrogen atom, [H] | 463.0 |
| C-O | CC(C)(C)c1ncc([C]=O)cn1 + hydroxyl radical, [OH] | 459.2 |
| C-H | CC(C)(C)c1n[c]c(C(=O)O)cn1 + hydrogen atom, [H] | 450.7 |
| C-C | CC(C)(C)c1nc[c]cn1 + O=[C]O | 448.4 |
| C-H | [CH2]C(C)(C)c1ncc(C(=O)O)cn1 + hydrogen atom, [H] | 427.6 |
| C-C | tert-butyl radical, C[C](C)C + O=C(O)c1cn[c]nc1 | 416.4 |
| C-C | methyl radical, [CH3] + C[C](C)c1ncc(C(=O)O)cn1 | 310.4 |

**N#Cc1cc(C(=O)O)[nH]n1**

| bond | radicals formed | enthalpy of homolysis (kJ/mol) |
| --- | --- | --- |
| C-C | [C]#N + O=C(O)c1c[c]n[nH]1 | 569.8 |
| C-H | N#Cc1[c]c(C(=O)O)[nH]n1 + hydrogen atom, [H] | 514.6 |
| N-H | N#CC1=N[N]C(C(=O)O)=C1 + hydrogen atom, [H] | 475.5 |
| C-C | N#Cc1c[c][nH]n1 + O=[C]O | 475.1 |
| O-H | N#Cc1cc(C([O])=O)[nH]n1 + hydrogen atom, [H] | 474.3 |
| C-O | N#Cc1cc([C]=O)[nH]n1 + hydroxyl radical, [OH] | 466.0 |

**NC(=O)CO**

| bond | radicals formed | enthalpy of homolysis (kJ/mol) |
| --- | --- | --- |
| N-H | [NH]C(=O)CO + hydrogen atom, [H] | 473.4 |
| O-H | NC(=O)C[O] + hydrogen atom, [H] | 442.2 |
| C-N | amino radical, [NH2] + O=[C]CO | 422.8 |
| C-O | [CH2]C(N)=O + hydroxyl radical, [OH] | 385.9 |
| C-C | N[C]=O + [CH2]O | 358.1 |
| C-H | NC(=O)[CH]O + hydrogen atom, [H] | 355.3 |

**C#Cc1cc(C2CC2)nc(C(C)C)n1**

| bond | radicals formed | enthalpy of homolysis (kJ/mol) |
| --- | --- | --- |
| C-H | [C]#Cc1cc(C2CC2)nc(C(C)C)n1 + hydrogen atom, [H] | 558.9 |
| C-C | [C]#C + CC(C)c1n[c]cc(C2CC2)n1 | 552.4 |
| C-H | C#Cc1[c]c(C2CC2)nc(C(C)C)n1 + hydrogen atom, [H] | 481.3 |
| C-C | C#Cc1c[c]nc(C(C)C)n1 + [CH]1CC1 | 466.8 |
| C-H | C#Cc1cc(C2[CH]C2)nc(C(C)C)n1 + hydrogen atom, [H] | 462.0 |
| C-H | C#Cc1cc([C]2CC2)nc(C(C)C)n1 + hydrogen atom, [H] | 428.4 |
| C-H | C#Cc1cc(C2CC2)nc(C([CH2])C)n1 + hydrogen atom, [H] | 428.1 |
| C-C | C#Cc1cc(C2CC2)n[c]n1 + isopropyl radical, C[CH]C | 419.9 |
| C-H | C#Cc1cc(C2CC2)nc([C](C)C)n1 + hydrogen atom, [H] | 361.0 |
| C-C | C#Cc1cc(C2CC2)nc([CH]C)n1 + methyl radical, [CH3] | 327.5 |

**CCc1c[nH]c(C(C)=O)n1**

| bond | radicals formed | enthalpy of homolysis (kJ/mol) |
| --- | --- | --- |
| C-H | CCc1[c][nH]c(C(C)=O)n1 + hydrogen atom, [H] | 503.0 |
| C-C | ethyl radical, [CH2]C + CC(=O)c1n[c]c[nH]1 | 454.9 |
| C-C | CCc1c[nH][c]n1 + acetyl radical, C[C]=O | 446.4 |
| C-H | [CH2]Cc1c[nH]c(C(C)=O)n1 + hydrogen atom, [H] | 426.8 |
| N-H | CCC1=C[N]C(C(C)=O)=N1 + hydrogen atom, [H] | 419.5 |
| C-H | [CH2]C(=O)c1nc(CC)c[nH]1 + hydrogen atom, [H] | 400.2 |
| C-C | CCc1c[nH]c([C]=O)n1 + methyl radical, [CH3] | 377.8 |
| C-H | C[CH]c1c[nH]c(C(C)=O)n1 + hydrogen atom, [H] | 372.2 |
| C-C | methyl radical, [CH3] + [CH2]c1c[nH]c(C(C)=O)n1 | 332.3 |